## Reaction thermochemistry (computed, isolated molecules, 298.15 K, ±3 kJ/mol)

reaction	type	ΔH (kJ/mol)	Gibbs energy of reaction (kJ/mol)
C=CCCC(C=C)CN + C (methane) ⇌ C=CC (propene) + C=CCCCCN	exchange of groups with methane	20	11
C=CCCC(C=C)CN + Cl (hydrogen chloride) ⇌ C=CCCC(CN)C(C)Cl	addition of hydrogen chloride to the C=C bond	-67	-18
C=CCCC(C=C)CN + C=CC=C (1,3-butadiene) ⇌ C=CC(CN)CCC1CC=CCC1	Diels-Alder reaction with 1,3-butadiene	-159	-92
C=CCCC(C=C)CN + [H][H] (hydrogen) ⇌ C=CC(CN)CCCC	hydrogenation of the C=C bond	-125	-86
C=CCCC(C=C)CN + Cl (hydrogen chloride) ⇌ C=CCCC(CN)CCCl	addition of hydrogen chloride to the C=C bond	-54	-5
C=CCCC(C=C)CN + Br (hydrogen bromide) ⇌ C=CC(CN)CCCCBr	addition of hydrogen bromide to the C=C bond	-68	-19
C=CCCC(C=C)CN + ClCl (chlorine) ⇌ C=CC(Cl)CC(C=C)CN + Cl (hydrogen chloride)	chlorination of a saturated carbon	-130	-125
C=CCCC(C=C)CN + [H][H] (hydrogen) ⇌ C=CCCC(CC)CN	hydrogenation of the C=C bond	-118	-79